## Bond dissociation enthalpies (calculated, gas phase, 298.15 K, some bonds left out, ±0.5 kcal/mol)

### CC(N)CS(C)(=O)=O

| bond | radicals formed | bond dissociation enthalpy (kcal/mol) |
| --- | --- | --- |
| C-S | CC(N)C[S](=O)=O + [CH3] | 71.9 |
| C-S | [CH2]C(C)N + C[S](=O)=O | 73.7 |
| C-C | [CH3] + CS(=O)(=O)C[CH]N | 79.9 |
| C-N | C[CH]CS(C)(=O)=O + [NH2] | 85.2 |
| C-C | C[CH]N + [CH2]S(C)(=O)=O | 86.9 |
| C-H | C[C](N)CS(C)(=O)=O + [H] | 88.4 |
| C-H | CC(N)[CH]S(C)(=O)=O + [H] | 100.4 |
| N-H | CC([NH])CS(C)(=O)=O + [H] | 100.8 |
| C-H | [CH2]C(N)CS(C)(=O)=O + [H] | 103.2 |
| C-H | [CH2]S(=O)(=O)CC(C)N + [H] | 104.3 |

### NCCCCC(F)(F)F

| bond | radicals formed | bond dissociation enthalpy (kcal/mol) |
| --- | --- | --- |
| C-C | [CH2]N + [CH2]CCC(F)(F)F | 82.1 |
| C-N | [NH2] + [CH2]CCCC(F)(F)F | 85.4 |
| C-C | [CH2]CN + [CH2]CC(F)(F)F | 90.2 |
| C-H | N[CH]CCCC(F)(F)F + [H] | 91.7 |
| C-C | [CH2]CCN + [CH2]C(F)(F)F | 93.0 |
| C-H | NC[CH]CCC(F)(F)F + [H] | 99.3 |
| N-H | [NH]CCCCC(F)(F)F + [H] | 99.3 |
| C-H | NCC[CH]CC(F)(F)F + [H] | 99.4 |
| C-H | NCCC[CH]C(F)(F)F + [H] | 101.6 |
| C-C | [CH2]CCCN + F[C](F)F | 101.9 |
| C-F | NCCCC[C](F)F + [F] | 128.0 |

### COC(O)(S)CCN

| bond | radicals formed | bond dissociation enthalpy (kcal/mol) |
| --- | --- | --- |
| C-S | CO[C](O)CCN + [SH] | 71.1 |
| C-O | C[O] + NCC[C](O)S | 86.5 |
| C-C | [CH2]C(O)(S)OC + [CH2]N | 87.9 |
| S-H | COC(O)([S])CCN + [H] | 88.1 |
| C-N | [CH2]CC(O)(S)OC + [NH2] | 90.5 |
| C-C | CO[C](O)S + [CH2]CN | 90.7 |
| C-H | COC(O)(S)C[CH]N + [H] | 93.9 |
| C-H | [CH2]OC(O)(S)CCN + [H] | 98.0 |
| C-O | CO[C](S)CCN + [OH] | 99.5 |
| C-H | COC(O)(S)[CH]CN + [H] | 99.8 |
| N-H | COC(O)(S)CC[NH] + [H] | 100.9 |

### C#Cc1cc(C)[nH]n1

| bond | radicals formed | bond dissociation enthalpy (kcal/mol) |
| --- | --- | --- |
| C-H | C#Cc1cc([CH2])[nH]n1 + [H] | 90.0 |
| N-H | C#CC1=N[N]C(C)=C1 + [H] | 101.5 |
| C-C | C#Cc1c[c][nH]n1 + [CH3] | 111.6 |
| C-H | C#Cc1[c]c(C)[nH]n1 + [H] | 121.2 |
| C-H | [C]#Cc1cc(C)[nH]n1 + [H] | 130.5 |
| C-C | [C]#C + Cc1c[c]n[nH]1 | 143.4 |